Calculated tautomers (gas phase, 298.15 K, machine-learned potential, ±0.03 eV)

tautomer A: tautomer B, ΔH (A to B) (eV), ΔG (A to B) (eV), B at equilibrium (%)
- COC=C(O)c1cccc(-c2ccccc2)c1: COCC(=O)c1cccc(-c2ccccc2)c1, -0.284, -0.270, >99
- COC=C(O)c1cccc(C#N)c1: COCC(=O)c1cccc(C#N)c1, -0.222, -0.210, >99